# Calculated bond strengths (isolated molecules, 298.15 K, ±0.02 eV)

## COC(=O)CC=Cc1cccc(F)c1

bond: radicals formed | bond dissociation enthalpy (eV)
C-F: COC(=O)CC=Cc1c[c]ccc1 + fluorine atom, [F] | 5.486
C-C: [CH]=CCC(=O)OC + Fc1c[c]ccc1 | 5.074
C-H: COC(=O)CC=Cc1cc[c]c(F)c1 + hydrogen atom, [H] | 5.011
C-H: COC(=O)CC=Cc1[c]c(F)ccc1 + hydrogen atom, [H] | 4.992
C-H: COC(=O)CC=Cc1[c]ccc(F)c1 + hydrogen atom, [H] | 4.914
C-H: COC(=O)CC=Cc1c[c]cc(F)c1 + hydrogen atom, [H] | 4.898
C-H: COC(=O)C[C]=Cc1cccc(F)c1 + hydrogen atom, [H] | 4.765
C-H: COC(=O)CC=[C]c1cccc(F)c1 + hydrogen atom, [H] | 4.528
C-O: methoxy radical, C[O] + O=[C]CC=Cc1cccc(F)c1 | 4.346
C-H: [CH2]OC(=O)CC=Cc1cccc(F)c1 + hydrogen atom, [H] | 4.315
C-C: [CH2]C(=O)OC + [CH]=Cc1cccc(F)c1 | 4.207
C-O: methyl radical, [CH3] + [O]C(=O)CC=Cc1cccc(F)c1 | 3.819
C-H: COC(=O)[CH]C=Cc1cccc(F)c1 + hydrogen atom, [H] | 3.345
C-C: CO[C]=O + [CH2]C=Cc1cccc(F)c1 | 3.209

## CC#CC(O)(O)CCF

C-C: methyl radical, [CH3] + [C]#CC(O)(O)CCF | 5.482
C-C: [C]#CC + O[C](O)CCF | 5.085
C-F: [CH2]CC(O)(O)C#CC + fluorine atom, [F] | 4.917
O-H: CC#CC([O])(O)CCF + hydrogen atom, [H] | 4.766
C-H: CC#CC(O)(O)[CH]CF + hydrogen atom, [H] | 4.447
C-H: CC#CC(O)(O)C[CH]F + hydrogen atom, [H] | 4.344
C-C: [CH2]C(O)(O)C#CC + [CH2]F | 4.113
C-H: [CH2]C#CC(O)(O)CCF + hydrogen atom, [H] | 3.969
C-O: CC#C[C](O)CCF + hydroxyl radical, [OH] | 3.800
C-C: CC#C[C](O)O + [CH2]CF | 3.561